## Calculated geometry and vibrations (isolated molecules, Å, at the energy minimum)

### Cc1nc(/C=C\C(=O)O)nn1C, C7H9N3O2

21
Cc1nc(/C=C\C(=O)O)nn1C
C -0.0973 -1.8606 -1.8736
C 0.0751 -1.0476 -0.6432
N -0.2254 0.2325 -0.5091
C 0.1026 0.5179 0.7814
C -0.0426 1.8065 1.4343
C -0.5036 2.9794 0.9681
C -1.0335 3.4285 -0.3578
O -1.3838 4.5792 -0.4693
O -1.1147 2.5882 -1.3828
N 0.5895 -0.5205 1.4461
N 0.5605 -1.5068 0.5227
C 1.0485 -2.8251 0.8571
H 0.8392 -2.3275 -2.1733
H -0.8392 -2.6438 -1.7244
H -0.4358 -1.2095 -2.6729
H 0.2823 1.7841 2.4663
H -0.5129 3.8060 1.6645
H -0.8065 1.6801 -1.1575
H 0.7679 -3.5148 0.0677
H 0.5996 -3.1392 1.7942
H 2.1303 -2.8068 0.9614

Harmonic vibrations (cm^-1): 37, 46, 76, 98, 131, 141, 212, 259, 278, 286, 336, 428, 472, 600, 614, 651, 666, 675, 778, 791, 815, 853, 886, 907, 1020, 1029, 1051, 1071, 1074, 1157, 1207, 1238, 1326, 1337, 1385, 1415, 1428, 1458, 1466, 1475, 1488, 1500, 1505, 1516, 1553, 1583, 1689, 1785, 3056, 3071, 3124, 3153, 3166, 3174, 3180, 3201, 3306
Zero-point energy: 103.2 kcal/mol
Entropy at 298.15 K (vibrations below 60 cm^-1 counted as 60): 449.9 J/(mol K)
Rotational constants (GHz): 2.305, 0.516, 0.424

### N#CC[C@H]1C(=O)OC[C@H]1c1ccc(F)cc1, C12H10FNO2

26
N#CC[C@H]1C(=O)OC[C@H]1c1ccc(F)cc1
N 2.3851 1.7334 2.2664
C 2.1051 0.6932 1.8465
C 1.7404 -0.5901 1.2486
C 1.7793 -0.5030 -0.2702
C 1.4959 -1.8465 -0.9169
O 1.7242 -2.9337 -0.4754
O 0.9176 -1.6439 -2.1219
C 0.7254 -0.2329 -2.3471
C 0.7694 0.4263 -0.9664
C -0.5699 0.4737 -0.2705
C -0.8676 1.5511 0.5644
C -2.0720 1.6144 1.2557
C -2.9752 0.5798 1.1003
F -4.1409 0.6309 1.7614
C -2.7181 -0.5056 0.2828
C -1.5091 -0.5527 -0.4016
H 0.7422 -0.8635 1.5901
H 2.4299 -1.3622 1.5862
H 2.7874 -0.2199 -0.5878
H -0.2278 -0.1116 -2.8527
H 1.5304 0.1244 -2.9886
H 1.1633 1.4385 -1.0392
H -0.1469 2.3488 0.6857
H -2.3097 2.4449 1.9032
H -3.4518 -1.2919 0.1877
H -1.3066 -1.4020 -1.0406

Harmonic vibrations (cm^-1): 41, 56, 65, 80, 123, 162, 182, 224, 245, 300, 344, 370, 413, 424, 436, 451, 517, 537, 594, 617, 642, 700, 715, 749, 791, 837, 839, 852, 862, 922, 947, 965, 982, 986, 1014, 1035, 1067, 1080, 1122, 1134, 1179, 1186, 1215, 1233, 1238, 1254, 1273, 1296, 1313, 1328, 1338, 1382, 1389, 1409, 1456, 1473, 1527, 1556, 1641, 1660, 1848, 2298, 3039, 3067, 3074, 3096, 3125, 3144, 3186, 3187, 3218, 3219
Zero-point energy: 124.8 kcal/mol
Entropy at 298.15 K (vibrations below 60 cm^-1 counted as 60): 485.4 J/(mol K)
Rotational constants (GHz): 0.766, 0.402, 0.318

### C#Cn1nnnc1NC[C@]1(Cl)C[C@H](S(C)(=O)=O)CN1, C9H13ClN6O2S

32
C#Cn1nnnc1NC[C@]1(Cl)C[C@H](S(C)(=O)=O)CN1
C 1.3095 -3.7553 -1.7458
C 1.5371 -3.0876 -0.7739
N 1.8061 -2.2955 0.2813
N 1.9803 -2.7695 1.5651
N 2.2204 -1.7439 2.2818
N 2.2051 -0.5849 1.5554
C 1.9431 -0.9475 0.3176
N 1.8532 -0.1663 -0.7843
C 1.9311 1.2767 -0.6518
C 0.5455 1.9057 -0.5371
Cl 0.8424 3.7356 -0.5050
C -0.2550 1.5217 0.7162
C -1.6714 1.2187 0.2102
S -2.0494 -0.5316 0.2518
C -2.0532 -0.9195 1.9746
O -3.3824 -0.6922 -0.2516
O -0.9699 -1.2595 -0.3576
C -1.6788 1.7037 -1.2423
N -0.2834 1.5360 -1.6281
H 1.0943 -4.3592 -2.5914
H 1.1753 -0.4905 -1.4614
H 2.5278 1.5205 0.2228
H 2.4255 1.6852 -1.5326
H -0.2535 2.3381 1.4310
H 0.2091 0.6643 1.1985
H -2.4558 1.6918 0.7978
H -1.0652 -0.7542 2.3969
H -2.3072 -1.9760 2.0279
H -2.8117 -0.3239 2.4747
H -2.3359 1.1165 -1.8806
H -1.9992 2.7497 -1.2660
H -0.0337 1.9928 -2.4939

Harmonic vibrations (cm^-1): 24, 37, 53, 68, 86, 104, 120, 151, 161, 184, 197, 206, 231, 270, 279, 306, 315, 324, 348, 389, 426, 430, 453, 495, 506, 510, 570, 580, 618, 631, 666, 673, 686, 697, 712, 741, 769, 791, 811, 869, 942, 965, 970, 971, 978, 990, 1037, 1076, 1084, 1094, 1109, 1154, 1176, 1180, 1216, 1218, 1241, 1266, 1272, 1311, 1317, 1350, 1360, 1362, 1368, 1375, 1386, 1449, 1460, 1461, 1464, 1489, 1492, 1526, 1553, 1643, 2227, 3019, 3059, 3073, 3101, 3108, 3114, 3150, 3154, 3164, 3173, 3470, 3555, 3564
Zero-point energy: 151.1 kcal/mol
Entropy at 298.15 K (vibrations below 60 cm^-1 counted as 60): 577.7 J/(mol K)
Rotational constants (GHz): 0.414, 0.294, 0.223

### C#Cn1nnnc1NC[C@]1(Cl)C[C@@H](S(C)(=O)=O)CN1, C9H13ClN6O2S

32
C#Cn1nnnc1NC[C@]1(Cl)C[C@@H](S(C)(=O)=O)CN1
C -0.1579 2.2670 3.3267
C 0.6866 1.5362 2.8816
N 1.5668 0.6667 2.3522
N 2.9031 0.9548 2.1206
N 3.3804 -0.0822 1.5586
N 2.4489 -1.0682 1.3860
C 1.3310 -0.5875 1.8857
N 0.1259 -1.1898 1.9718
C -0.1933 -2.3170 1.1137
C -0.8597 -1.8293 -0.1721
Cl -1.3086 -3.3403 -1.0929
C 0.0316 -0.9292 -1.0518
C -0.6692 0.4283 -1.0150
S -0.4164 1.4240 -2.4681
C 1.3026 1.8152 -2.3929
O -0.6422 0.6050 -3.6234
O -1.1672 2.6319 -2.2848
C -2.1362 0.0376 -0.8639
N -2.0139 -1.0258 0.1340
H -0.8816 2.9280 3.7347
H -0.6542 -0.5735 2.1510
H 0.7198 -2.8616 0.8902
H -0.8772 -2.9787 1.6421
H 0.0239 -1.3058 -2.0726
H 1.0581 -0.9082 -0.6936
H -0.3584 1.0411 -0.1665
H 1.8840 0.8987 -2.4500
H 1.5073 2.3627 -1.4767
H 1.5014 2.4417 -3.2594
H -2.7534 0.8506 -0.4935
H -2.5311 -0.3138 -1.8226
H -2.8511 -1.5788 0.2512

Harmonic vibrations (cm^-1): 9, 18, 38, 48, 77, 104, 116, 135, 138, 178, 200, 218, 243, 265, 285, 300, 320, 339, 352, 389, 418, 423, 458, 497, 514, 517, 544, 576, 579, 614, 646, 676, 685, 703, 741, 776, 790, 795, 832, 869, 938, 951, 968, 976, 986, 991, 1059, 1070, 1080, 1100, 1109, 1148, 1156, 1182, 1195, 1240, 1242, 1261, 1283, 1314, 1321, 1343, 1355, 1360, 1362, 1379, 1383, 1436, 1452, 1461, 1463, 1491, 1505, 1530, 1554, 1646, 2221, 3023, 3059, 3068, 3084, 3086, 3137, 3144, 3156, 3166, 3172, 3464, 3563, 3567
Zero-point energy: 151.0 kcal/mol
Entropy at 298.15 K (vibrations below 60 cm^-1 counted as 60): 582.4 J/(mol K)
Rotational constants (GHz): 0.369, 0.272, 0.204

### C[C@H](C1CCCCC1)[C@H]1N[C@H]2OCN[C@@H]2S1, C12H22N2OS

38
C[C@H](C1CCCCC1)[C@H]1N[C@H]2OCN[C@@H]2S1
C 1.5734 1.0556 -1.1427
C 0.3557 1.0013 -0.2225
C 0.7393 0.4980 1.1828
C -0.4672 0.1407 2.0566
C -0.0431 -0.3438 3.4406
C 0.8300 0.6794 4.1538
C 2.0334 1.0422 3.2946
C 1.5960 1.5329 1.9188
C -0.7714 0.1826 -0.8403
N -1.1525 0.6148 -2.1746
C -1.7595 -0.5617 -2.7346
O -2.1063 -0.5712 -4.0917
C -1.9614 -1.9706 -4.4905
N -1.4419 -2.7517 -3.3613
C -0.7591 -1.6923 -2.6354
S -0.3408 -1.7076 -0.8947
H 1.3732 1.6118 -2.0584
H 1.8881 0.0449 -1.4075
H 2.4094 1.5530 -0.6587
H -0.0505 2.0140 -0.1103
H 1.3397 -0.4120 1.0543
H -1.0700 -0.6374 1.5861
H -1.1062 1.0256 2.1594
H 0.5159 -1.2780 3.3301
H -0.9268 -0.5742 4.0375
H 0.2428 1.5823 4.3482
H 1.1529 0.2954 5.1225
H 2.6697 0.1601 3.1743
H 2.6390 1.8047 3.7867
H 1.0062 2.4493 2.0351
H 2.4753 1.7969 1.3322
H -1.6572 0.2222 -0.2136
H -0.3289 0.8427 -2.7211
H -2.6301 -0.8044 -2.1108
H -1.2499 -1.9849 -5.3129
H -2.9232 -2.3600 -4.8150
H -2.2169 -3.0817 -2.7953
H 0.1231 -1.4191 -3.2219

Harmonic vibrations (cm^-1): 46, 48, 50, 117, 124, 158, 183, 199, 214, 230, 260, 306, 333, 348, 372, 394, 418, 439, 458, 487, 503, 551, 573, 640, 649, 702, 797, 804, 838, 856, 872, 890, 898, 909, 918, 941, 942, 972, 1006, 1018, 1041, 1058, 1067, 1074, 1081, 1099, 1113, 1120, 1134, 1136, 1156, 1171, 1192, 1214, 1222, 1229, 1238, 1259, 1269, 1295, 1302, 1309, 1324, 1338, 1346, 1353, 1364, 1368, 1374, 1382, 1391, 1392, 1395, 1407, 1415, 1434, 1451, 1478, 1486, 1491, 1492, 1497, 1506, 1510, 1528, 1534, 2981, 2990, 3002, 3003, 3014, 3017, 3021, 3024, 3027, 3038, 3073, 3074, 3075, 3075, 3080, 3088, 3106, 3115, 3133, 3139, 3494, 3509
Zero-point energy: 213.8 kcal/mol
Entropy at 298.15 K (vibrations below 60 cm^-1 counted as 60): 513.3 J/(mol K)
Rotational constants (GHz): 1.292, 0.228, 0.213

### C[C@H](C1CCCCC1)[C@H]1N[C@@H]2OCN[C@@H]2S1, C12H22N2OS

38
C[C@H](C1CCCCC1)[C@H]1N[C@@H]2OCN[C@@H]2S1
C -2.3553 -0.5780 0.2997
C -1.0013 -0.0139 0.7230
C -0.5466 1.1941 -0.1177
C -1.4672 2.3994 0.0762
C -0.9339 3.6233 -0.6619
C -0.7573 3.3267 -2.1470
C 0.1433 2.1145 -2.3561
C -0.3856 0.8935 -1.6080
C 0.0458 -1.1196 0.7147
N 1.3561 -0.6695 1.1203
C 2.1690 -1.8043 1.4691
O 2.6996 -2.4341 0.3190
C 2.0879 -3.7218 0.1822
N 1.7302 -4.1677 1.5036
C 1.3248 -2.9329 2.1593
S -0.4111 -2.4955 1.8712
H -2.3004 -1.0244 -0.6936
H -3.1183 0.1975 0.2815
H -2.6871 -1.3501 0.9929
H -1.0865 0.3295 1.7615
H 0.4422 1.4835 0.2533
H -1.5759 2.6143 1.1426
H -2.4660 2.1691 -0.3053
H -1.6055 4.4714 -0.5199
H 0.0329 3.9075 -0.2351
H -1.7377 3.1256 -2.5900
H -0.3489 4.1971 -2.6627
H 0.2370 1.8902 -3.4197
H 1.1484 2.3456 -1.9908
H -1.3535 0.6074 -2.0314
H 0.2944 0.0525 -1.7541
H 0.1258 -1.5547 -0.2821
H 1.2696 -0.0661 1.9315
H 2.9949 -1.4640 2.0935
H 2.7970 -4.3902 -0.2964
H 1.1835 -3.6342 -0.4234
H 2.5562 -4.5233 1.9713
H 1.4994 -2.9984 3.2291

Harmonic vibrations (cm^-1): 20, 44, 72, 88, 101, 146, 188, 204, 222, 236, 244, 290, 330, 374, 399, 414, 437, 444, 478, 493, 531, 593, 639, 684, 722, 735, 785, 800, 816, 831, 852, 859, 874, 888, 907, 926, 938, 943, 966, 995, 1020, 1038, 1043, 1056, 1080, 1094, 1110, 1119, 1124, 1139, 1149, 1164, 1177, 1192, 1209, 1217, 1243, 1258, 1273, 1294, 1297, 1299, 1305, 1329, 1336, 1342, 1356, 1373, 1386, 1388, 1388, 1390, 1397, 1406, 1414, 1425, 1462, 1484, 1486, 1490, 1493, 1497, 1506, 1509, 1513, 1536, 2995, 3014, 3015, 3016, 3020, 3022, 3026, 3042, 3045, 3062, 3067, 3073, 3074, 3077, 3078, 3082, 3113, 3123, 3128, 3142, 3498, 3507
Zero-point energy: 213.8 kcal/mol
Entropy at 298.15 K (vibrations below 60 cm^-1 counted as 60): 513.7 J/(mol K)
Rotational constants (GHz): 1.037, 0.253, 0.228